# Conformers of COC/N=C/CN(C)C (computed, isolated molecules, atoms numbered as in the SMILES, hydrogens last, from a machine-learned potential, ±0.1 kcal/mol)

{"conformer": "1", "shape": "C1-O2-C3-N4 -179°; O2-C3-N4-C5 0°; N4-C5-C6-N7 133°; C5-C6-N7-C8 170°", "delta_e_kcal_per_mol": 0.00}
{"conformer": "2", "shape": "C1-O2-C3-N4 68°; O2-C3-N4-C5 129°; N4-C5-C6-N7 132°; C5-C6-N7-C8 168°", "delta_e_kcal_per_mol": 0.31}
{"conformer": "3", "shape": "C1-O2-C3-N4 -67°; O2-C3-N4-C5 179°; N4-C5-C6-N7 130°; C5-C6-N7-C8 167°", "delta_e_kcal_per_mol": 1.46}
{"conformer": "4", "shape": "C1-O2-C3-N4 -177°; O2-C3-N4-C5 -126°; N4-C5-C6-N7 -132°; C5-C6-N7-C8 70°", "delta_e_kcal_per_mol": 2.37}
{"conformer": "5", "shape": "C1-O2-C3-N4 68°; O2-C3-N4-C5 125°; N4-C5-C6-N7 111°; C5-C6-N7-C8 -62°", "delta_e_kcal_per_mol": 2.39}